# Conformers, computed (isolated molecules, atoms numbered as in the SMILES, hydrogens last, ±0.4 kJ/mol)

## COC(Cc1ccc(C#N)cc1)(OC)S(C)(=O)=O

conformer: shape | energy above the lowest (kJ/mol)
1: C1-O2-C3-C4 163°; O2-C3-C4-C5 54°; C3-C4-C5-C6 108°; O2-C3-O13-C14 -178°; O2-C3-S15-C16 -32° | 0.0
2: C1-O2-C3-C4 -173°; O2-C3-C4-C5 -177°; C3-C4-C5-C6 108°; O2-C3-O13-C14 -52°; O2-C3-S15-C16 -161° | 2.8
3: C1-O2-C3-C4 -180°; O2-C3-C4-C5 61°; C3-C4-C5-C6 -76°; O2-C3-O13-C14 64°; O2-C3-S15-C16 91° | 3.8
4: C1-O2-C3-C4 -55°; O2-C3-C4-C5 -173°; C3-C4-C5-C6 108°; O2-C3-O13-C14 44°; O2-C3-S15-C16 -159° | 4.5
5: C1-O2-C3-C4 41°; O2-C3-C4-C5 176°; C3-C4-C5-C6 101°; O2-C3-O13-C14 54°; O2-C3-S15-C16 -29° | 10.7

## COC(Cc1ccc(C)cc1)(OC)B(O)O

1: C1-O2-C3-C4 -173°; O2-C3-C4-C5 174°; C3-C4-C5-C6 81°; O2-C3-O12-C13 52°; O2-C3-B14-O15 -55°; hydrogen bond O16-H···O12 2.10 Å | 0.0
2: C1-O2-C3-C4 -58°; O2-C3-C4-C5 -57°; C3-C4-C5-C6 109°; O2-C3-O12-C13 59°; O2-C3-B14-O15 -169°; hydrogen bond O16-H···O2 2.15 Å | 4.7
3: C1-O2-C3-C4 -57°; O2-C3-C4-C5 -166°; C3-C4-C5-C6 -76°; O2-C3-O12-C13 65°; O2-C3-B14-O15 -158°; hydrogen bond O16-H···O2 2.12 Å | 7.2
4: C1-O2-C3-C4 -172°; O2-C3-C4-C5 -72°; C3-C4-C5-C6 80°; O2-C3-O12-C13 -64°; O2-C3-B14-O15 -161° | 11.0

## COC(Cc1ccc(C)cc1)(OC)C(C)(C)C

1: C1-O2-C3-C4 168°; O2-C3-C4-C5 66°; C3-C4-C5-C6 118°; O2-C3-O12-C13 58°; O2-C3-C14-C15 -42° | 0.0
2: C1-O2-C3-C4 59°; O2-C3-C4-C5 -75°; C3-C4-C5-C6 117°; O2-C3-O12-C13 -48°; O2-C3-C14-C15 42° | 4.5
3: C1-O2-C3-C4 -54°; O2-C3-C4-C5 -65°; C3-C4-C5-C6 57°; O2-C3-O12-C13 36°; O2-C3-C14-C15 -65° | 6.4
4: C1-O2-C3-C4 21°; O2-C3-C4-C5 178°; C3-C4-C5-C6 64°; O2-C3-O12-C13 49°; O2-C3-C14-C15 48° | 7.1

## COC(Cc1ccc(C)cc1)(OC)OC(C)=O

1: C1-O2-C3-C4 -177°; O2-C3-C4-C5 74°; C3-C4-C5-C6 108°; O2-C3-O12-C13 67°; O2-C3-O14-C15 -175° | 0.0
2: C1-O2-C3-C4 65°; O2-C3-C4-C5 69°; C3-C4-C5-C6 109°; O2-C3-O12-C13 -59°; O2-C3-O14-C15 -177° | 4.0
3: C1-O2-C3-C4 176°; O2-C3-C4-C5 -167°; C3-C4-C5-C6 -70°; O2-C3-O12-C13 -56°; O2-C3-O14-C15 64° | 4.2
4: C1-O2-C3-C4 71°; O2-C3-C4-C5 -176°; C3-C4-C5-C6 -69°; O2-C3-O12-C13 56°; O2-C3-O14-C15 88° | 9.0
5: C1-O2-C3-C4 135°; O2-C3-C4-C5 -72°; C3-C4-C5-C6 -105°; O2-C3-O12-C13 53°; O2-C3-O14-C15 175° | 9.2

## COC(Cc1ccc(C)cc1)(OC)[S@@](C)=O

1: C1-O2-C3-C4 74°; O2-C3-C4-C5 54°; C3-C4-C5-C6 -83°; O2-C3-O12-C13 169°; O2-C3-S14-C15 72° | 0.0
2: C1-O2-C3-C4 55°; O2-C3-C4-C5 177°; C3-C4-C5-C6 73°; O2-C3-O12-C13 -45°; O2-C3-S14-C15 159° | 4.1
3: C1-O2-C3-C4 171°; O2-C3-C4-C5 167°; C3-C4-C5-C6 50°; O2-C3-O12-C13 61°; O2-C3-S14-C15 -58° | 6.6
4: C1-O2-C3-C4 62°; O2-C3-C4-C5 161°; C3-C4-C5-C6 -118°; O2-C3-O12-C13 -53°; O2-C3-S14-C15 -58° | 8.3
5: C1-O2-C3-C4 41°; O2-C3-C4-C5 59°; C3-C4-C5-C6 178°; O2-C3-O12-C13 -163°; O2-C3-S14-C15 -42° | 9.7

## COC(Cc1ccc(C)cc1)(OC)c1ccco1

1: C1-O2-C3-C4 -66°; O2-C3-C4-C5 -63°; C3-C4-C5-C6 82°; O2-C3-O12-C13 63°; O2-C3-C14-C15 4° | 0.0
2: C1-O2-C3-C4 -55°; O2-C3-C4-C5 -166°; C3-C4-C5-C6 100°; O2-C3-O12-C13 60°; O2-C3-C14-C15 20° | 4.3
3: C1-O2-C3-C4 -170°; O2-C3-C4-C5 -68°; C3-C4-C5-C6 83°; O2-C3-O12-C13 -65°; O2-C3-C14-C15 18° | 7.8
4: C1-O2-C3-C4 174°; O2-C3-C4-C5 57°; C3-C4-C5-C6 112°; O2-C3-O12-C13 -51°; O2-C3-C14-C15 -123° | 9.3
5: C1-O2-C3-C4 177°; O2-C3-C4-C5 -179°; C3-C4-C5-C6 -13°; O2-C3-O12-C13 -64°; O2-C3-C14-C15 67° | 14.8